## Vibrations (computed, isolated molecules, harmonic)

### CSc1cc(/C=N\O)ncn1, C6H7N3OS

Frequencies (harmonic, cm-1): 53, 79, 145, 155, 176, 193, 235, 268, 396, 426, 455, 499, 512, 661, 740, 748, 778, 830, 846, 859, 900, 908, 984, 991, 994, 997, 1016, 1132, 1232, 1266, 1316, 1348, 1362, 1377, 1466, 1479, 1494, 1539, 1578, 1628, 1637, 3066, 3165, 3173, 3187, 3196, 3203, 3350
Zero-point energy: 3.598 eV
Entropy at 298.15 K (vibrations below 60 cm^-1 counted as 60): 419.4 J/(mol K)
Rotational constants (GHz): 3.136, 0.478, 0.416

### CCO[C@@H]1[C@H](N)C[C@@H](Br)CC[C@]2(O)[C@H]1[N@@]2C, C11H21BrN2O2

Frequencies (harmonic, cm-1): 43, 58, 64, 80, 112, 119, 146, 156, 175, 189, 205, 214, 248, 250, 275, 283, 288, 312, 327, 348, 354, 398, 438, 450, 497, 504, 598, 640, 662, 729, 748, 792, 821, 859, 874, 904, 916, 929, 958, 981, 984, 1027, 1036, 1063, 1080, 1097, 1120, 1132, 1140, 1148, 1163, 1170, 1179, 1190, 1190, 1212, 1220, 1242, 1263, 1281, 1283, 1308, 1327, 1332, 1348, 1361, 1378, 1386, 1403, 1409, 1424, 1431, 1444, 1453, 1479, 1489, 1492, 1495, 1499, 1505, 1506, 1508, 1532, 1650, 2983, 3006, 3007, 3011, 3044, 3048, 3050, 3050, 3058, 3093, 3094, 3099, 3103, 3119, 3128, 3128, 3133, 3139, 3495, 3581, 3857
Zero-point energy: 8.775 eV
Entropy at 298.15 K (vibrations below 60 cm^-1 counted as 60): 566.9 J/(mol K)
Rotational constants (GHz): 0.678, 0.232, 0.189

### CCO[C@H]1[C@@H]2[N@@](C)[C@@]2(O)CC[C@@H](Br)C[C@@H]1N, C11H21BrN2O2

Frequencies (harmonic, cm-1): 40, 51, 68, 83, 118, 134, 145, 156, 188, 198, 233, 247, 252, 271, 291, 310, 317, 330, 352, 359, 371, 445, 450, 455, 488, 513, 559, 589, 630, 663, 755, 798, 820, 835, 883, 893, 914, 920, 965, 976, 1011, 1034, 1059, 1070, 1080, 1109, 1126, 1135, 1145, 1156, 1172, 1180, 1189, 1193, 1211, 1221, 1234, 1262, 1271, 1285, 1295, 1306, 1332, 1338, 1348, 1359, 1380, 1399, 1402, 1409, 1418, 1435, 1447, 1453, 1474, 1483, 1486, 1492, 1503, 1508, 1510, 1528, 1534, 1650, 2997, 3008, 3009, 3022, 3040, 3040, 3048, 3049, 3051, 3088, 3089, 3091, 3106, 3109, 3113, 3123, 3128, 3132, 3495, 3580, 3814
Zero-point energy: 8.793 eV
Entropy at 298.15 K (vibrations below 60 cm^-1 counted as 60): 556.9 J/(mol K)
Rotational constants (GHz): 0.522, 0.305, 0.257

### O/N=C(\N(C/C=N/O)c1nnsn1)C(F)(F)c1nnon1, C6H5F2N9O3S

Frequencies (harmonic, cm-1): 23, 23, 28, 45, 46, 68, 87, 99, 117, 166, 186, 205, 229, 240, 259, 298, 335, 346, 361, 388, 398, 421, 425, 462, 484, 543, 553, 581, 586, 632, 658, 667, 675, 719, 752, 779, 814, 860, 882, 898, 949, 955, 965, 1016, 1031, 1037, 1054, 1090, 1135, 1152, 1182, 1204, 1219, 1275, 1295, 1316, 1346, 1378, 1418, 1438, 1448, 1472, 1483, 1575, 1591, 1699, 1702, 3105, 3139, 3173, 3824, 3840
Zero-point energy: 4.206 eV
Entropy at 298.15 K (vibrations below 60 cm^-1 counted as 60): 596.7 J/(mol K)
Rotational constants (GHz): 0.364, 0.261, 0.199

### O/N=C/CN(/C(=N/O)C(F)(F)c1nnon1)c1nnsn1, C6H5F2N9O3S

Frequencies (harmonic, cm-1): 29, 39, 45, 54, 59, 76, 96, 111, 118, 151, 177, 211, 229, 255, 272, 284, 315, 329, 342, 385, 393, 399, 407, 459, 478, 510, 545, 581, 634, 644, 666, 696, 703, 718, 761, 763, 784, 840, 879, 890, 934, 948, 982, 1007, 1016, 1026, 1051, 1068, 1126, 1169, 1173, 1210, 1225, 1280, 1300, 1326, 1347, 1388, 1407, 1442, 1462, 1464, 1480, 1559, 1601, 1688, 1716, 3069, 3122, 3127, 3841, 3842
Zero-point energy: 4.198 eV
Entropy at 298.15 K (vibrations below 60 cm^-1 counted as 60): 596.6 J/(mol K)
Rotational constants (GHz): 0.486, 0.208, 0.172

### O/N=C\CN(/C(=N\O)C(F)(F)c1nnon1)c1nnsn1, C6H5F2N9O3S

Frequencies (harmonic, cm-1): 36, 44, 54, 69, 80, 86, 87, 110, 121, 182, 191, 210, 226, 231, 273, 305, 348, 357, 379, 385, 403, 433, 451, 492, 512, 544, 551, 604, 631, 656, 668, 672, 706, 724, 749, 774, 822, 867, 879, 888, 915, 934, 958, 973, 1017, 1019, 1049, 1087, 1123, 1166, 1171, 1193, 1215, 1298, 1316, 1330, 1342, 1372, 1393, 1412, 1444, 1470, 1481, 1578, 1592, 1698, 1706, 3107, 3173, 3214, 3826, 3826
Zero-point energy: 4.228 eV
Entropy at 298.15 K (vibrations below 60 cm^-1 counted as 60): 585.6 J/(mol K)
Rotational constants (GHz): 0.498, 0.223, 0.196